**Bond lengths and angles (calculated, isolated molecules, atoms numbered as in the SMILES, hydrogens last)**

C#Cc1cccc(/C=C/C(C)=O)c1:

{"bond": "C1#C2", "length_angstrom": 1.207}
{"bond": "C2-C3", "length_angstrom": 1.431}
{"bond": "C3:C4", "length_angstrom": 1.396}
{"bond": "C4:C5", "length_angstrom": 1.391}
{"bond": "C5:C6", "length_angstrom": 1.386}
{"bond": "C6:C7", "length_angstrom": 1.400}
{"bond": "C7-C8", "length_angstrom": 1.464}
{"bond": "C8=C9", "length_angstrom": 1.342}
{"bond": "C9-C10", "length_angstrom": 1.477}
{"bond": "C10-C11", "length_angstrom": 1.509}
{"bond": "C10=O12", "length_angstrom": 1.217}
{"bond": "C7:C13", "length_angstrom": 1.395}
{"bond": "C13:C3", "length_angstrom": 1.397}
{"bond": "C1-H14", "length_angstrom": 1.062}
{"bond": "C4-H15", "length_angstrom": 1.080}
{"bond": "C5-H16", "length_angstrom": 1.080}
{"bond": "C6-H17", "length_angstrom": 1.080}
{"bond": "C8-H18", "length_angstrom": 1.084}
{"bond": "C9-H19", "length_angstrom": 1.082}
{"bond": "C11-H20", "length_angstrom": 1.090}
{"bond": "C11-H21", "length_angstrom": 1.090}
{"bond": "C11-H22", "length_angstrom": 1.085}
{"bond": "C13-H23", "length_angstrom": 1.082}

{"angle": "C1-C2-C3", "value_degrees": 179.8}
{"angle": "C2-C3-C4", "value_degrees": 120.4}
{"angle": "C2-C3-C13", "value_degrees": 120.2}
{"angle": "C4-C3-C13", "value_degrees": 119.3}
{"angle": "C3-C4-C5", "value_degrees": 119.8}
{"angle": "C4-C5-C6", "value_degrees": 120.6}
{"angle": "C5-C6-C7", "value_degrees": 120.4}
{"angle": "C6-C7-C8", "value_degrees": 122.9}
{"angle": "C6-C7-C13", "value_degrees": 118.7}
{"angle": "C8-C7-C13", "value_degrees": 118.4}
{"angle": "C7-C8-C9", "value_degrees": 126.4}
{"angle": "C8-C9-C10", "value_degrees": 124.0}
{"angle": "C9-C10-C11", "value_degrees": 119.5}
{"angle": "C9-C10-O12", "value_degrees": 119.5}

C#Cc1cccc(/C=C/C2CC2)c1:

{"bond": "C1#C2", "length_angstrom": 1.207}
{"bond": "C2-C3", "length_angstrom": 1.432}
{"bond": "C3:C4", "length_angstrom": 1.400}
{"bond": "C4:C5", "length_angstrom": 1.386}
{"bond": "C5:C6", "length_angstrom": 1.390}
{"bond": "C6:C7", "length_angstrom": 1.398}
{"bond": "C7-C8", "length_angstrom": 1.468}
{"bond": "C8=C9", "length_angstrom": 1.338}
{"bond": "C9-C10", "length_angstrom": 1.478}
{"bond": "C10-C11", "length_angstrom": 1.511}
{"bond": "C11-C12", "length_angstrom": 1.503}
{"bond": "C7:C13", "length_angstrom": 1.397}
{"bond": "C13:C3", "length_angstrom": 1.395}
{"bond": "C12-C10", "length_angstrom": 1.499}
{"bond": "C1-H14", "length_angstrom": 1.061}
{"bond": "C4-H15", "length_angstrom": 1.080}
{"bond": "C5-H16", "length_angstrom": 1.081}
{"bond": "C6-H17", "length_angstrom": 1.082}
{"bond": "C8-H18", "length_angstrom": 1.084}
{"bond": "C9-H19", "length_angstrom": 1.085}
{"bond": "C10-H20", "length_angstrom": 1.083}
{"bond": "C11-H21", "length_angstrom": 1.080}
{"bond": "C11-H22", "length_angstrom": 1.079}
{"bond": "C12-H23", "length_angstrom": 1.079}
{"bond": "C12-H24", "length_angstrom": 1.079}
{"bond": "C13-H25", "length_angstrom": 1.080}

{"angle": "C1-C2-C3", "value_degrees": 179.9}
{"angle": "C2-C3-C4", "value_degrees": 120.1}
{"angle": "C2-C3-C13", "value_degrees": 120.0}
{"angle": "C4-C3-C13", "value_degrees": 119.9}
{"angle": "C3-C4-C5", "value_degrees": 119.6}
{"angle": "C4-C5-C6", "value_degrees": 120.3}
{"angle": "C5-C6-C7", "value_degrees": 121.0}
{"angle": "C6-C7-C8", "value_degrees": 119.0}
{"angle": "C6-C7-C13", "value_degrees": 118.3}
{"angle": "C8-C7-C13", "value_degrees": 122.6}
{"angle": "C7-C8-C9", "value_degrees": 125.7}
{"angle": "C8-C9-C10", "value_degrees": 125.3}
{"angle": "C9-C10-C11", "value_degrees": 119.4}
{"angle": "C9-C10-C12", "value_degrees": 122.0}

C#Cc1cccc(/C=C\C2CC2)c1:

{"bond": "C1#C2", "length_angstrom": 1.207}
{"bond": "C2-C3", "length_angstrom": 1.431}
{"bond": "C3:C4", "length_angstrom": 1.398}
{"bond": "C4:C5", "length_angstrom": 1.388}
{"bond": "C5:C6", "length_angstrom": 1.390}
{"bond": "C6:C7", "length_angstrom": 1.399}
{"bond": "C7-C8", "length_angstrom": 1.471}
{"bond": "C8=C9", "length_angstrom": 1.341}
{"bond": "C9-C10", "length_angstrom": 1.472}
{"bond": "C10-C11", "length_angstrom": 1.507}
{"bond": "C11-C12", "length_angstrom": 1.497}
{"bond": "C7:C13", "length_angstrom": 1.396}
{"bond": "C13:C3", "length_angstrom": 1.396}
{"bond": "C12-C10", "length_angstrom": 1.514}
{"bond": "C1-H14", "length_angstrom": 1.061}
{"bond": "C4-H15", "length_angstrom": 1.080}
{"bond": "C5-H16", "length_angstrom": 1.081}
{"bond": "C6-H17", "length_angstrom": 1.081}
{"bond": "C8-H18", "length_angstrom": 1.084}
{"bond": "C9-H19", "length_angstrom": 1.086}
{"bond": "C10-H20", "length_angstrom": 1.080}
{"bond": "C11-H21", "length_angstrom": 1.080}
{"bond": "C11-H22", "length_angstrom": 1.079}
{"bond": "C12-H23", "length_angstrom": 1.079}
{"bond": "C12-H24", "length_angstrom": 1.080}
{"bond": "C13-H25", "length_angstrom": 1.082}

{"angle": "C1-C2-C3", "value_degrees": 179.8}
{"angle": "C2-C3-C4", "value_degrees": 120.4}
{"angle": "C2-C3-C13", "value_degrees": 120.1}
{"angle": "C4-C3-C13", "value_degrees": 119.5}
{"angle": "C3-C4-C5", "value_degrees": 119.6}
{"angle": "C4-C5-C6", "value_degrees": 120.6}
{"angle": "C5-C6-C7", "value_degrees": 120.6}
{"angle": "C6-C7-C8", "value_degrees": 122.5}
{"angle": "C6-C7-C13", "value_degrees": 118.4}
{"angle": "C8-C7-C13", "value_degrees": 119.1}
{"angle": "C7-C8-C9", "value_degrees": 127.1}
{"angle": "C8-C9-C10", "value_degrees": 127.4}
{"angle": "C9-C10-C11", "value_degrees": 118.4}
{"angle": "C9-C10-C12", "value_degrees": 118.8}